Conformers (calculated, isolated molecules, atoms numbered as in the SMILES, hydrogens last, machine-learned potential, ±0.004 eV):

CN(C)[C@@H]1NCC[C@H](NO)O1:

conformer	shape	energy above the lowest (eV)
1	C1-N2-C4-N5 -169°; C7-C8-N9-O10 -62°; C8-N9-O10-H26 124°; N2 on C4 equatorial; N9 on C8 equatorial	0.000
2	C1-N2-C4-N5 172°; C7-C8-N9-O10 -61°; C8-N9-O10-H26 125°; N2 on C4 equatorial; N9 on C8 equatorial	0.016
3	C1-N2-C4-N5 65°; C7-C8-N9-O10 163°; C8-N9-O10-H26 108°; N2 on C4 equatorial; N9 on C8 equatorial	0.017
4	C1-N2-C4-N5 174°; C7-C8-N9-O10 162°; C8-N9-O10-H26 110°; N2 on C4 equatorial; N9 on C8 equatorial	0.033
5	C1-N2-C4-N5 -69°; C7-C8-N9-O10 -67°; C8-N9-O10-H26 -49°; N2 on C4 equatorial; N9 on C8 equatorial; hydrogen bond O10-H···O11 2.18 Å	0.051

CC(=O)Oc1ccn[nH]1:

conformer	shape	energy above the lowest (eV)
1	C1-C2-O4-C5 179°; C2-O4-C5-C6 -179°; hydrogen bond N9-H···O3 2.08 Å	0.000
2	C1-C2-O4-C5 -180°; C2-O4-C5-C6 0°	0.063
3	C1-C2-O4-C5 0°; C2-O4-C5-C6 83°	0.239

C#CCC(=C=O)CSC:

conformer	shape	energy above the lowest (eV)
1	C2-C3-C4-C5 -119°; C3-C4-C7-S8 65°; C4-C7-S8-C9 67°	0.000
2	C2-C3-C4-C5 79°; C3-C4-C7-S8 57°; C4-C7-S8-C9 62°	0.070
3	C2-C3-C4-C5 120°; C3-C4-C7-S8 -71°; C4-C7-S8-C9 163°	0.071
4	C2-C3-C4-C5 -1°; C3-C4-C7-S8 72°; C4-C7-S8-C9 -166°	0.088